Calculated acidities of NS(=O)(=O)C1CCCN1 (isolated molecules, 298.15 K, machine-learned potential, ±0.5 kcal/mol)

ion formed	atom	deprotonation enthalpy (kcal/mol)
[NH-]S(=O)(=O)C1CCCN1	N	342.5
NS(=O)(=O)[C-]1CCCN1	C	374.8